Calculated conformers (gas phase, atoms numbered as in the SMILES, hydrogens last, ±0.1 kcal/mol):

**CCO[C@]12OCC[C@H]1[C@H]1[C@H](NCC[C@@H]1O)[C@H]2C(=O)NC1CCC1**

conformer: shape | relative energy (kcal/mol)
1: C1-C2-O3-C4 -169°; C2-O3-C4-O5 60°; C13-C14-O15-H42 -66°; C10-C16-C17-O18 -16°; C16-C17-N19-C20 -177°; hydrogen bond O15-H···N11 2.10 Å; hydrogen bond N19-H···O3 2.08 Å | 0.00
2: C1-C2-O3-C4 -172°; C2-O3-C4-O5 60°; C13-C14-O15-H42 -165°; C10-C16-C17-O18 22°; C16-C17-N19-C20 -18°; C8 on C9 axial; C16 on C10 equatorial; O15 on C14 axial | 1.61
3: C1-C2-O3-C4 174°; C2-O3-C4-O5 -67°; C13-C14-O15-H42 65°; C10-C16-C17-O18 -80°; C16-C17-N19-C20 -175°; hydrogen bond N19-H···O5 1.94 Å | 2.11
4: C1-C2-O3-C4 -172°; C2-O3-C4-O5 61°; C13-C14-O15-H42 60°; C10-C16-C17-O18 -13°; C16-C17-N19-C20 -174°; hydrogen bond N19-H···O3 2.07 Å | 3.34
5: C1-C2-O3-C4 98°; C2-O3-C4-O5 53°; C13-C14-O15-H42 164°; C10-C16-C17-O18 -13°; C16-C17-N19-C20 -175°; hydrogen bond N19-H···O3 2.07 Å | 3.65

**CCO[C@]12OCC[C@H]1[C@@H]1[C@@H](NCC[C@H]1O)[C@H]2C(=O)NC1CCC1**

1: C1-C2-O3-C4 174°; C2-O3-C4-O5 -64°; C13-C14-O15-H42 -54°; C10-C16-C17-O18 -88°; C16-C17-N19-C20 178°; C8 on C9 axial; C16 on C10 equatorial; O15 on C14 axial; hydrogen bond N19-H···O5 1.90 Å | 0.00
2: C1-C2-O3-C4 172°; C2-O3-C4-O5 170°; C13-C14-O15-H42 57°; C10-C16-C17-O18 -10°; C16-C17-N19-C20 -173°; C8 on C9 axial; C16 on C10 equatorial; O15 on C14 axial; hydrogen bond N11-H···O18 2.14 Å; hydrogen bond N19-H···O3 2.25 Å | 2.09
3: C1-C2-O3-C4 168°; C2-O3-C4-O5 -51°; C13-C14-O15-H42 64°; C10-C16-C17-O18 -151°; C16-C17-N19-C20 -177°; hydrogen bond N11-H···O5 2.16 Å; hydrogen bond N19-H···N11 1.91 Å | 3.51
4: C1-C2-O3-C4 -106°; C2-O3-C4-O5 -58°; C13-C14-O15-H42 63°; C10-C16-C17-O18 -93°; C16-C17-N19-C20 175°; hydrogen bond N19-H···O5 1.92 Å | 3.57
5: C1-C2-O3-C4 -164°; C2-O3-C4-O5 -171°; C13-C14-O15-H42 65°; C10-C16-C17-O18 -77°; C16-C17-N19-C20 -179°; C8 on C9 axial; C16 on C10 equatorial; O15 on C14 axial; hydrogen bond N19-H···O5 1.88 Å | 4.87

**CCO[C@]12OCC[C@@H]1[C@H]1[C@@H](NCC[C@H]1O)[C@@H]2C(=O)NC1CCC1**

1: C1-C2-O3-C4 155°; C2-O3-C4-O5 -62°; C13-C14-O15-H42 135°; C10-C16-C17-O18 -157°; C16-C17-N19-C20 178°; C8 on C9 equatorial; C16 on C10 equatorial; O15 on C14 axial; hydrogen bond O15-H···O3 2.01 Å; hydrogen bond N19-H···N11 2.05 Å | 0.00
2: C1-C2-O3-C4 76°; C2-O3-C4-O5 -74°; C13-C14-O15-H42 132°; C10-C16-C17-O18 14°; C16-C17-N19-C20 -180°; C8 on C9 equatorial; C16 on C10 equatorial; O15 on C14 axial; hydrogen bond O15-H···O3 2.07 Å | 1.22
3: C1-C2-O3-C4 -139°; C2-O3-C4-O5 -42°; C13-C14-O15-H42 -66°; C10-C16-C17-O18 -156°; C16-C17-N19-C20 179°; C8 on C9 equatorial; C16 on C10 equatorial; O15 on C14 axial; hydrogen bond N19-H···N11 2.02 Å | 4.07
4: C1-C2-O3-C4 151°; C2-O3-C4-O5 -60°; C13-C14-O15-H42 -66°; C10-C16-C17-O18 -163°; C16-C17-N19-C20 176°; C8 on C9 equatorial; C16 on C10 equatorial; O15 on C14 axial; hydrogen bond N19-H···N11 2.04 Å | 4.14
5: C1-C2-O3-C4 -148°; C2-O3-C4-O5 -41°; C13-C14-O15-H42 -65°; C10-C16-C17-O18 -159°; C16-C17-N19-C20 177°; C8 on C9 equatorial; C16 on C10 equatorial; O15 on C14 axial; hydrogen bond N19-H···N11 2.03 Å | 4.33

**CCO[C@H]1[C@H](B(O)O)[C@H](OC(F)(F)F)[C@@H]1C(F)F**

1: C1-C2-O3-C4 71°; C2-O3-C4-C5 76°; C4-C5-B6-O7 -132°; C5-B6-O7-H26 10°; C5-B6-O8-H27 178°; hydrogen bond O7-H···O10 2.07 Å | 0.00
2: C1-C2-O3-C4 -179°; C2-O3-C4-C5 81°; C4-C5-B6-O7 -120°; C5-B6-O7-H26 0°; C5-B6-O8-H27 -1°; hydrogen bond O7-H···O10 1.99 Å | 3.35
3: C1-C2-O3-C4 -179°; C2-O3-C4-C5 80°; C4-C5-B6-O7 158°; C5-B6-O7-H26 177°; C5-B6-O8-H27 -179° | 4.08
4: C1-C2-O3-C4 178°; C2-O3-C4-C5 179°; C4-C5-B6-O7 29°; C5-B6-O7-H26 176°; C5-B6-O8-H27 -178° | 4.60

**CCO[C@H]1[C@H](B(O)O)[C@@H](OC(F)(F)F)[C@H]1C(F)F**

1: C1-C2-O3-C4 174°; C2-O3-C4-C5 169°; C4-C5-B6-O7 63°; C5-B6-O7-H26 1°; C5-B6-O8-H27 179° | 0.00
2: C1-C2-O3-C4 178°; C2-O3-C4-C5 80°; C4-C5-B6-O7 115°; C5-B6-O7-H26 4°; C5-B6-O8-H27 179° | 1.54
3: C1-C2-O3-C4 175°; C2-O3-C4-C5 169°; C4-C5-B6-O7 -63°; C5-B6-O7-H26 -180°; C5-B6-O8-H27 -180° | 3.19
4: C1-C2-O3-C4 -69°; C2-O3-C4-C5 97°; C4-C5-B6-O7 -163°; C5-B6-O7-H26 -3°; C5-B6-O8-H27 -1° | 5.63

**CCO[C@H]1[C@H](Br)[C@H](CC(=O)[C@@H]2CCNC2)CN1C**

1: C1-C2-O3-C4 86°; C2-O3-C4-C5 84°; C5-C7-C8-C9 60°; C7-C8-C9-O10 8°; C8-C9-C11-C12 -154° | 0.00
2: C1-C2-O3-C4 -174°; C2-O3-C4-C5 -60°; C5-C7-C8-C9 62°; C7-C8-C9-O10 7°; C8-C9-C11-C12 -169° | 0.05
3: C1-C2-O3-C4 -73°; C2-O3-C4-C5 -173°; C5-C7-C8-C9 60°; C7-C8-C9-O10 8°; C8-C9-C11-C12 -174° | 0.24
4: C1-C2-O3-C4 177°; C2-O3-C4-C5 82°; C5-C7-C8-C9 61°; C7-C8-C9-O10 8°; C8-C9-C11-C12 -165° | 0.29
5: C1-C2-O3-C4 95°; C2-O3-C4-C5 -68°; C5-C7-C8-C9 65°; C7-C8-C9-O10 5°; C8-C9-C11-C12 -83° | 1.21